Acidities of COC(=O)c1nc(NC(C)=O)c[nH]1, calculated (gas phase, 298.15 K, ±0.6 kcal/mol):

{"ion_formed": "COC(=O)c1nc(NC(C)=O)c[n-]1", "atom": "N", "deprotonation_enthalpy_kcal_per_mol": 337.3}
{"ion_formed": "COC(=O)c1nc([N-]C(C)=O)c[nH]1", "atom": "N", "deprotonation_enthalpy_kcal_per_mol": 348.9}
{"ion_formed": "[CH2-]C(=O)Nc1c[nH]c(C(=O)OC)n1", "atom": "C", "deprotonation_enthalpy_kcal_per_mol": 367.7}